Calculated bonds broken and formed (gas phase, 298.15 K, bond dissociation enthalpies in kJ/mol, machine-learned potential, ±1.9 kJ/mol)

CCN=NC + hydrogen chloride, Cl → CN=NC(C)Cl + hydrogen, [H][H]; broken C-H in CCN=NC 353.9, Cl-H in hydrogen chloride, Cl 431.1; formed C-Cl in CN=NC(C)Cl 290.6, H-H in hydrogen, [H][H] 435.4; ΔH 785.0 - 726.0 = 59.0 kJ/mol

CNC(=O)C(N)C1CC1 + hydrogen chloride, Cl → chlorocyclopropane, ClC1CC1 + CNC(=O)CN; broken C-C in CNC(=O)C(N)C1CC1 348.1, Cl-H in hydrogen chloride, Cl 431.1; formed C-Cl in chlorocyclopropane, ClC1CC1 383.8, C-H in CNC(=O)CN 348.9; ΔH 779.2 - 732.7 = 46.5 kJ/mol